Computed bond dissociation enthalpy by substituent (isolated molecules, 298.15 K, ±2 kJ/mol):

substituent  molecule                    product                            bond dissociation enthalpy (kJ/mol)
hydroxy      O=C(CO)C(O)Oc1ccccc1        O=C([CH]Oc1ccccc1)CO + [OH]        365.8
carboxy      O=C(O)CC(=O)C(O)Oc1ccccc1   O=C(O)CC(=O)[CH]Oc1ccccc1 + [OH]   367.3
fluoro       O=C(CF)C(O)Oc1ccccc1        O=C([CH]Oc1ccccc1)CF + [OH]        368.7
cyanomethyl  N#CCCC(=O)C(O)Oc1ccccc1     N#CCCC(=O)[CH]Oc1ccccc1 + [OH]     370.7
H            CC(=O)C(O)Oc1ccccc1         CC(=O)[CH]Oc1ccccc1 + [OH]         374.1
vinyl        C=CCC(=O)C(O)Oc1ccccc1      C=CCC(=O)[CH]Oc1ccccc1 + [OH]      375.0
2-furyl      O=C(Cc1ccco1)C(O)Oc1ccccc1  O=C([CH]Oc1ccccc1)Cc1ccco1 + [OH]  378.8

substituent      molecule                        product                                 bond dissociation enthalpy (kJ/mol)
acetamido        CCNC(=O)c1cccc(NC(C)=O)c1       CCNC(=O)c1[c]c(NC(C)=O)ccc1 + [H]       460.6
vinyl            C=Cc1cccc(C(=O)NCC)c1           C=Cc1[c]c(C(=O)NCC)ccc1 + [H]           461.6
acetyl           CCNC(=O)c1cccc(C(C)=O)c1        CCNC(=O)c1[c]c(C(C)=O)ccc1 + [H]        462.6
methyl           CCNC(=O)c1cccc(C)c1             CCNC(=O)c1[c]c(C)ccc1 + [H]             462.7
H                CCNC(=O)c1ccccc1                CCNC(=O)c1[c]cccc1 + [H]                462.8
methoxy          CCNC(=O)c1cccc(OC)c1            CCNC(=O)c1[c]c(OC)ccc1 + [H]            467.6
ethynyl          C#Cc1cccc(C(=O)NCC)c1           C#Cc1[c]c(C(=O)NCC)ccc1 + [H]           468.2
carboxy          CCNC(=O)c1cccc(C(=O)O)c1        CCNC(=O)c1[c]c(C(=O)O)ccc1 + [H]        468.2
chloro           CCNC(=O)c1cccc(Cl)c1            CCNC(=O)c1[c]c(Cl)ccc1 + [H]            470.4
cyano            CCNC(=O)c1cccc(C#N)c1           CCNC(=O)c1[c]c(C#N)ccc1 + [H]           470.4
methoxycarbonyl  CCNC(=O)c1cccc(C(=O)OC)c1       CCNC(=O)c1[c]c(C(=O)OC)ccc1 + [H]       471.1
nitro            CCNC(=O)c1cccc([N+](=O)[O-])c1  CCNC(=O)c1[c]c([N+](=O)[O-])ccc1 + [H]  474.2

substituent      molecule               product                        bond dissociation enthalpy (kJ/mol)
formyl           O=CC(O)C(=O)OCS        O=C[C](O)C(=O)OCS + [H]        317.4
amino            NC(O)C(=O)OCS          N[C](O)C(=O)OCS + [H]          322.3
ethynyl          C#CC(O)C(=O)OCS        C#C[C](O)C(=O)OCS + [H]        323.8
acetamido        CC(=O)NC(O)C(=O)OCS    CC(=O)N[C](O)C(=O)OCS + [H]    327.7
methyl           CC(O)C(=O)OCS          C[C](O)C(=O)OCS + [H]          341.8
benzyl           O=C(OCS)C(O)Cc1ccccc1  O=C(OCS)[C](O)Cc1ccccc1 + [H]  348.2
isopropyl        CC(C)C(O)C(=O)OCS      CC(C)[C](O)C(=O)OCS + [H]      348.7
carboxy          O=C(O)C(O)C(=O)OCS     O=C(O)[C](O)C(=O)OCS + [H]     351.1
hydroxymethyl    O=C(OCS)C(O)CO         O=C(OCS)[C](O)CO + [H]         361.3
trifluoromethyl  O=C(OCS)C(O)C(F)(F)F   O=C(OCS)[C](O)C(F)(F)F + [H]   368.4
acetoxy          CC(=O)OC(O)C(=O)OCS    CC(=O)O[C](O)C(=O)OCS + [H]    372.4
fluoro           O=C(OCS)C(O)F          O=C(OCS)[C](O)F + [H]          380.3